# Bonds broken and formed (calculated, isolated molecules, 298.15 K, bond dissociation enthalpies in kJ/mol, ±3 kJ/mol)

CC(C)(C)c1cc(S(C)(=O)=O)cc(CN)n1 + [H][H] → C + CC(C)c1cc(S(C)(=O)=O)cc(CN)n1: ΔH -45.2 kJ/mol
  broken: C-C in CC(C)(C)c1cc(S(C)(=O)=O)cc(CN)n1 319.2, H-H in [H][H] 435.4
  formed: C-H in C 438.0, C-H in CC(C)c1cc(S(C)(=O)=O)cc(CN)n1 361.8